Isomers, computed (gas phase, 298.15 K):

**C6H13NO2S (±0.5 kcal/mol)**

| isomer | enthalpy above the lowest of these (kcal/mol) |
| --- | --- |
| CN(C)/C=C/CS(C)(=O)=O | 33.7 |
| CN(C)CC(=O)C[C@@H](O)S | 23.1 |
| OCC[C@@H]1NC[C@H](S)CO1 | 17.9 |
| CS(=O)(=O)[C@@H]1CC[C@@H](N)C1 | 11.1 |
| CCCOC(=O)[C@@H](N)SC | 3.7 |
| CC[C@@H](O)C(=O)NCSC | 0.0 |

**C14H28N4O3S2 (±0.3 kcal/mol)**

| isomer | enthalpy above the lowest of these (kcal/mol) |
| --- | --- |
| CC(C)(C)[C@@H]1SCN[C@@]2(O[C@@H]3S[C@@H](NO)C[C@H]3NN)CCO[C@H]12 | 10.7 |
| CC(C)(C)[C@@H]1SCN[C@@]2(O[C@H]3S[C@@H](NO)C[C@@H]3NN)CCO[C@H]12 | 8.6 |
| CC(C)(C)[C@@H]1SCN[C@@]2(O[C@@H]3S[C@@H](NO)C[C@@H]3NN)CCO[C@H]12 | 4.0 |
| CC(C)(C)[C@@H]1SCN[C@@]2(O[C@H]3S[C@H](NO)C[C@@H]3NN)CCO[C@@H]12 | 0.0 |

**C17H18N2O2S3 (±0.3 kcal/mol)**

| isomer | enthalpy above the lowest of these (kcal/mol) |
| --- | --- |
| CSc1nc2c(c(SC)c1S(C)(=O)=O)[C@@H](/C=N\c1ccccc1)C2 | 1.7 |
| CSc1nc2c(c(SC)c1S(C)(=O)=O)[C@@H](/C=N/c1ccccc1)C2 | 0.0 |

**C12H15ClN6 (±0.3 kcal/mol)**

| isomer | enthalpy above the lowest of these (kcal/mol) |
| --- | --- |
| CC(C)(C)c1nc([C@@H](N)Cl)c([C@H](N)C#N)nc1C#N | 0.3 |
| CC(C)(C)c1nc([C@@H](N)Cl)c([C@@H](N)C#N)nc1C#N | 0.0 |

**C8H15Br (±0.19 kcal/mol)**

| isomer | enthalpy above the lowest of these (kcal/mol) |
| --- | --- |
| CC[C@H]1CC[C@@H](Br)CC1 | 0.3 |
| CC[C@H]1CC[C@H](Br)CC1 | 0.0 |

**C10H17N3S2 (±0.7 kcal/mol)**

| isomer | enthalpy above the lowest of these (kcal/mol) |
| --- | --- |
| NN(C#C[C@@H]1CCCNC1)[C@H]1CSCS1 | 67.1 |
| c1ncc(CS[C@@H]2CCCSCNC2)[nH]1 | 6.0 |
| CC[C@@H]1CCNC[C@H]1SCc1cnsn1 | 0.0 |

**C11H12O2 (±0.2 kcal/mol)**

| isomer | enthalpy above the lowest of these (kcal/mol) |
| --- | --- |
| C(=C/[C@@H]1C[C@@H]1[C@H]1CO1)/c1ccco1 | 2.2 |
| C(=C/[C@@H]1C[C@@H]1[C@@H]1CO1)/c1ccco1 | 1.4 |
| C(=C/[C@@H]1C[C@H]1[C@H]1CO1)/c1ccco1 | 0.4 |
| C(=C/[C@@H]1C[C@H]1[C@@H]1CO1)/c1ccco1 | 0.0 |

**C6H14N2OS (±0.5 kcal/mol)**

| isomer | enthalpy above the lowest of these (kcal/mol) |
| --- | --- |
| CN(CNO)[C@@H]1CCCS1 | 62.2 |
| ON[C@@H]1CCCCSCN1 | 61.0 |
| CN(C)[C@@H]1CN(S)CCO1 | 48.4 |
| CO/C(CN(C)C)=N/CS | 45.2 |
| CN(C)CC(=S)OCCN | 43.0 |
| CN(C)COC(=S)CCN | 37.3 |
| CS[C@@H]1CN(CN)CCO1 | 36.2 |
| C[C@@]1(CN)SCN[C@@H]1CO | 21.7 |
| CSCNC(=O)CN(C)C | 19.8 |
| CSC[C@@H](N)CNC(C)=O | 6.7 |
| CC(C)[C@@H](N)C(=O)NCS | 4.2 |
| CC(C)CNC(=O)NCS | 0.0 |